# Enthalpies of isomers (computed, gas phase, 298.15 K)

## C7H13ClS2 (±0.5 kcal/mol)

isomer: relative enthalpy (kcal/mol)
CC[C@]1(C)S[C@H](CCl)[C@H]1S: 0.0
ClCCSSCC1CCC1: 9.5

## C12H16F2N2OS2 (±0.3 kcal/mol)

FC(F)[C@]12SCC[C@H]1CCCC[C@H]2Sc1ncno1: 0.0
FC(F)[C@]12SCC[C@H]1CCCC[C@@H]2Sc1ncno1: 0.4
FC(F)[C@]12SCC[C@@H]1CCCC[C@@H]2Sc1ncno1: 1.6
FC(F)[C@]12SCC[C@@H]1CCCC[C@H]2Sc1ncno1: 1.6

## C12H8FN3O4S (±0.9 kcal/mol)

O=C(O)c1cccc(/C=C(\c2ncc(F)[nH]2)[N+](=O)[O-])c1S: 0.0
CC#Cc1cn(C(=O)Oc2csnn2)c(F)c1C(=O)OC: 1.7

## C5H7BrO3 (±0.19 kcal/mol)

O=C(O)C/C=C/[C@H](O)Br: 0.0
O=C(O)C/C=C\[C@H](O)Br: 1.4

## C9H10N2OS (±0.2 kcal/mol)

Nc1ccc([C@H]2NC(=O)[C@@H]2S)cc1: 0.0
Nc1ccc([C@H]2NC(=O)[C@H]2S)cc1: 0.4

## C4H8O3 (±0.3 kcal/mol)

CC1(O)OCCO1: 0.0
OC[C@H]1COCO1: 16.8
CO[C@H]1COCO1: 20.3
OCC[C@H]1COO1: 84.0

## C15H22N2O4S (±0.3 kcal/mol)

COc1ccoc1N(C[C@]12CCS[C@@H]1CCC[C@@H]2O)C(N)=O: 0.0
COc1ccoc1N(C[C@]12CCS[C@H]1CCC[C@H]2O)C(N)=O: 0.7
COc1ccoc1N(C[C@]12CCS[C@H]1CCC[C@@H]2O)C(N)=O: 0.7
COc1ccoc1N(C[C@]12CCS[C@@H]1CCC[C@H]2O)C(N)=O: 3.2

## C9H14BrN (±0.2 kcal/mol)

C=C[C@H](Br)N/C=C/C1CCC1: 0.0
C=C[C@H](Br)N/C=C\C1CCC1: 1.4